Calculated enthalpies of isomers (gas phase, 298.15 K):

**C6H8O4S (±0.9 kJ/mol)**

isomer: relative enthalpy (kJ/mol)
C[S@@](=O)/C=C\[C@H](C=O)C(=O)O: 0.0
C[S@@](=O)/C=C\[C@@H](C=O)C(=O)O: 7.2
C[S@@](=O)/C=C/[C@H](C=O)C(=O)O: 17.2
C[S@@](=O)/C=C/[C@@H](C=O)C(=O)O: 19.1

**C7H11N (±0.8 kJ/mol)**

C#CC[C@@H]1C[C@H]1CN: 0.0
C#CC[C@@H]1C[C@@H]1CN: 3.6

**C6H14N2 (±1.5 kJ/mol)**

C=CC[C@@H](N)CCN: 0.0
NCC/C=C/CCN: 1.5

**C7H8N4O3 (±3 kJ/mol)**

NC(=O)Cc1cc(C(=O)O)nc(N)n1: 0.0
COC(=O)NC(=O)Nc1ccnnc1: 156.3
COC(=O)c1ncc(NC(C)=O)nn1: 242.8
N#CCC(=O)[C@@H](CCO)c1nnon1: 472.4
OCCC#Cc1nnnc(O)c1NO: 646.9

**C6H6F2O (±1.7 kJ/mol)**

O=C/C=C/C=C/C(F)F: 0.0
CC(=O)C=C=CC(F)F: 38.6
CC#CC(=O)CC(F)F: 47.7
O=CC=C=CCC(F)F: 54.5
O=CCC=C=CC(F)F: 75.4

**C13H10F2 (±3 kJ/mol)**

FCc1cccc(-c2ccc(F)cc2)c1: 0.0
FCc1ccc(-c2ccc(F)cc2)cc1: 0.5

**C12H13FO2 (±1 kJ/mol)**

C=C[C@@H](OC/C=C/F)Oc1ccccc1: 0.0
C=C[C@@H](OC/C=C\F)Oc1ccccc1: 1.0

**C6H5ClN2O3S (±2 kJ/mol)**

C=C[C@@](O)(Cl)OC(=O)c1cnsn1: 0.0
O=C(Cl)c1csnc1C(=O)CNO: 134.8